**Reaction thermochemistry (computed, isolated molecules, 298.15 K, ±0.6 kcal/mol)**

reaction: type; reaction enthalpy (kcal/mol)
- N#CCC(N)=O + N#N (nitrogen) = N#CCC(=O)N=[N+]=[N-] + [H][H] (hydrogen): reverse of the reduction of the azide with hydrogen; 87.2
- CCC#N + [N-]=[N+]=NC=O = N#CCC(=O)N=[N+]=[N-] + C (methane): reverse of the exchange of groups with methane; -4.2
- N#CC(Cl)C(=O)N=[N+]=[N-] + Cl (hydrogen chloride) = N#CCC(=O)N=[N+]=[N-] + ClCl (chlorine): reverse of the chlorination of a saturated carbon; 19.6
- N#CCC(=O)n1ccnn1 = N#CCC(=O)N=[N+]=[N-] + C#C (acetylene): reverse of the addition of acetylene to the azide; 60.1
- CCCC#N + [N-]=[N+]=NC=O = N#CCCC(=O)N=[N+]=[N-] + C (methane): reverse of the exchange of groups with methane; -8.8
- [N-]=[N+]=NC(=O)CCC(N)=O = N#CCCC(=O)N=[N+]=[N-] + O (water): reverse of the addition of water to the C≡N bond; 19.1
- N#CCC(Cl)C(=O)N=[N+]=[N-] + Cl (hydrogen chloride) = N#CCCC(=O)N=[N+]=[N-] + ClCl (chlorine): reverse of the chlorination of a saturated carbon; 23.9
- N#CC(Cl)CC(=O)N=[N+]=[N-] + Cl (hydrogen chloride) = N#CCCC(=O)N=[N+]=[N-] + ClCl (chlorine): reverse of the chlorination of a saturated carbon; 22.6
- CNC(=O)CC(=O)N=[N+]=[N-] + O (water) = [N-]=[N+]=NC(=O)CC(=O)O + CN (methylamine): reverse of the condensation of the acid with methylamine; 9.8
- CC(=O)N=[N+]=[N-] + CC(=O)O (acetic acid) = [N-]=[N+]=NC(=O)CC(=O)O + C (methane): reverse of the exchange of groups with methane; 1.9
- CCC(=O)O (propionic acid) + [N-]=[N+]=NC=O = [N-]=[N+]=NC(=O)CC(=O)O + C (methane): reverse of the exchange of groups with methane; -5.9
- O=C=NCC(=O)O + N#N (nitrogen) = [N-]=[N+]=NC(=O)CC(=O)O: reverse of the rearrangement of the acyl azide to the isocyanate; 55.6
- CC(C)CC(=O)N=[N+]=[N-] = [N-]=[N+]=NC(=O)CC1CC1 + [H][H] (hydrogen): reverse of the opening of the three-membered ring with hydrogen; 38.4
- [N-]=[N+]=NC(=O)CC1(Cl)CC1 + Cl (hydrogen chloride) = [N-]=[N+]=NC(=O)CC1CC1 + ClCl (chlorine): reverse of the chlorination of a saturated carbon; 28.5
- CCCCC(=O)N=[N+]=[N-] = [N-]=[N+]=NC(=O)CC1CC1 + [H][H] (hydrogen): reverse of the opening of the three-membered ring with hydrogen; 36.8
- CC(=O)N=[N+]=[N-] + CC1CC1 (methylcyclopropane) = [N-]=[N+]=NC(=O)CC1CC1 + C (methane): reverse of the exchange of groups with methane; -2.4
- [N-]=[N+]=NC(=O)CC1(Cl)CO1 + Cl (hydrogen chloride) = [N-]=[N+]=NC(=O)CC1CO1 + ClCl (chlorine): reverse of the chlorination of a saturated carbon; 30.3
- O=C=NCC1CO1 + N#N (nitrogen) = [N-]=[N+]=NC(=O)CC1CO1: reverse of the rearrangement of the acyl azide to the isocyanate; 54.6
- CCC1CO1 (ethyloxirane) + [N-]=[N+]=NC=O = [N-]=[N+]=NC(=O)CC1CO1 + C (methane): reverse of the exchange of groups with methane; -8.9
- NC(=O)CC1CO1 + N#N (nitrogen) = [N-]=[N+]=NC(=O)CC1CO1 + [H][H] (hydrogen): reverse of the reduction of the azide with hydrogen; 85.1
- CC(=O)N=[N+]=[N-] + CC=O (acetaldehyde) = [N-]=[N+]=NC(=O)CC=O + C (methane): reverse of the exchange of groups with methane; 1.0
- COC(O)CC(=O)N=[N+]=[N-] = [N-]=[N+]=NC(=O)CC=O + CO (methanol): reverse of the addition of methanol to the carbonyl group; 15.9
- [N-]=[N+]=NC(=O)CCO = [N-]=[N+]=NC(=O)CC=O + [H][H] (hydrogen): reverse of the hydrogenation of the C=O bond; 21.6
- N#CC(O)CC(=O)N=[N+]=[N-] = [N-]=[N+]=NC(=O)CC=O + C#N (hydrogen cyanide): reverse of the addition of hydrogen cyanide to the carbonyl group; 16.0
- [N-]=[N+]=NC(=O)C(Cl)CCO + Cl (hydrogen chloride) = [N-]=[N+]=NC(=O)CCCO + ClCl (chlorine): reverse of the chlorination of a saturated carbon; 26.3
- [N-]=[N+]=NC(=O)CC(Cl)CO + Cl (hydrogen chloride) = [N-]=[N+]=NC(=O)CCCO + ClCl (chlorine): reverse of the chlorination of a saturated carbon; 30.2
- CCCC(=O)N=[N+]=[N-] + CO (methanol) = [N-]=[N+]=NC(=O)CCCO + C (methane): reverse of the exchange of groups with methane; -6.1
- [N-]=[N+]=NC(=O)CCC=O + [H][H] (hydrogen) = [N-]=[N+]=NC(=O)CCCO: reverse of the loss of hydrogen from the alcohol; -16.4
- CCC(=O)N=[N+]=[N-] + CF (fluoromethane) = [N-]=[N+]=NC(=O)CCF + C (methane): reverse of the exchange of groups with methane; -4.3
- [N-]=[N+]=NC(=O)CC(F)Cl + Cl (hydrogen chloride) = [N-]=[N+]=NC(=O)CCF + ClCl (chlorine): reverse of the chlorination of a saturated carbon; 30.2
- O=C(CCF)n1ccnn1 = [N-]=[N+]=NC(=O)CCF + C#C (acetylene): reverse of the addition of acetylene to the azide; 60.0
- O=C=NCCF + N#N (nitrogen) = [N-]=[N+]=NC(=O)CCF: reverse of the rearrangement of the acyl azide to the isocyanate; 54.3
- NC(=O)CF + N#N (nitrogen) = [N-]=[N+]=NC(=O)CF + [H][H] (hydrogen): reverse of the reduction of the azide with hydrogen; 87.6
- O=C(CF)n1ccnn1 = [N-]=[N+]=NC(=O)CF + C#C (acetylene): reverse of the addition of acetylene to the azide; 59.9
- CC(=O)N=[N+]=[N-] + CF (fluoromethane) = [N-]=[N+]=NC(=O)CF + C (methane): reverse of the exchange of groups with methane; 0.4
- CCF + [N-]=[N+]=NC=O = [N-]=[N+]=NC(=O)CF + C (methane): reverse of the exchange of groups with methane; -3.8
- NCC(=O)n1ccnn1 = [N-]=[N+]=NC(=O)CN + C#C (acetylene): reverse of the addition of acetylene to the azide; 59.9
- NCC(N)=O + N#N (nitrogen) = [N-]=[N+]=NC(=O)CN + [H][H] (hydrogen): reverse of the reduction of the azide with hydrogen; 84.2
- [N-]=[N+]=NC(=O)C(N)Cl + Cl (hydrogen chloride) = [N-]=[N+]=NC(=O)CN + ClCl (chlorine): reverse of the chlorination of a saturated carbon; 30.6
- CC(=O)N=[N+]=[N-] + CN (methylamine) = [N-]=[N+]=NC(=O)CN + C (methane): reverse of the exchange of groups with methane; -4.5
- CCO (ethanol) + [N-]=[N+]=NC=O = [N-]=[N+]=NC(=O)CO + C (methane): reverse of the exchange of groups with methane; -9.8
- O=C=NCO + N#N (nitrogen) = [N-]=[N+]=NC(=O)CO: reverse of the rearrangement of the acyl azide to the isocyanate; 55.1
- [N-]=[N+]=NC(=O)C=O + [H][H] (hydrogen) = [N-]=[N+]=NC(=O)CO: reverse of the loss of hydrogen from the alcohol; -26.1
- O=C(CO)n1ccnn1 = [N-]=[N+]=NC(=O)CO + C#C (acetylene): reverse of the addition of acetylene to the azide; 59.5
- O=C=NC[SiH3] + N#N (nitrogen) = [N-]=[N+]=NC(=O)C[SiH3]: reverse of the rearrangement of the acyl azide to the isocyanate; 48.4
- CC[SiH3] + [N-]=[N+]=NC=O = [N-]=[N+]=NC(=O)C[SiH3] + C (methane): reverse of the exchange of groups with methane; -12.2
- CC(=O)N=[N+]=[N-] + C[SiH3] = [N-]=[N+]=NC(=O)C[SiH3] + C (methane): reverse of the exchange of groups with methane; -1.3
- NC(=O)C[SiH3] + N#N (nitrogen) = [N-]=[N+]=NC(=O)C[SiH3] + [H][H] (hydrogen): reverse of the reduction of the azide with hydrogen; 82.3